**Electron affinities of radicals (computed, gas phase, 298.15 K, ±1.9 kJ/mol)**

radical: anion, electron affinity (kJ/mol)
CCC([NH])CCO: CCC([NH-])CCO, 153.0
CC[CH]C(=O)OCC(C)(C)C: CC[CH-]C(=O)OCC(C)(C)C, 162.4
C#Cc1cccc([N]CC2CC2)c1: C#Cc1cccc([N-]CC2CC2)c1, 188.9
CCC(N)CC[O]: CCC(N)CC[O-], 208.5
O=C(O)C1=N[N]CC1: O=C(O)C1=N[N-]CC1, 232.6
[C]#Cc1cccc(NCC2CC2)c1: [C-]#Cc1cccc(NCC2CC2)c1, 295.0
[O]C(=O)C1=NNCC1: O=C([O-])C1=NNCC1, 343.8